Computed bonds broken and formed (gas phase, 298.15 K, bond dissociation enthalpies in kJ/mol, machine-learned potential, ±2 kJ/mol)

CSC=NO + C -> CO + CSC=N
Broken: O-N in CSC=NO 251.5, C-H in C 438.0
Formed: O-C in CO 384.1, N-H in CSC=N 372.8
ΔH = 689.5 - 756.9 = -67.4 kJ/mol

C#CC1CCN(C(=O)OC)CC1 + C -> COC + C#CC1CCN(C=O)CC1
Broken: O-C in C#CC1CCN(C(=O)OC)CC1 408.4, C-H in C 438.0
Formed: O-C in COC 349.5, C-H in C#CC1CCN(C=O)CC1 394.0
ΔH = 846.4 - 743.5 = 102.9 kJ/mol

CC(C)(C)N1C=CCC1 + Br -> CC(C)(Br)N1C=CCC1 + C
Broken: C-C in CC(C)(C)N1C=CCC1 336.3, Br-H in Br 364.7
Formed: C-Br in CC(C)(Br)N1C=CCC1 288.5, C-H in C 438.0
ΔH = 701.0 - 726.5 = -25.5 kJ/mol

O=C(O)Cc1ncccn1 + F -> O=C(O)CF + c1cncnc1
Broken: C-C in O=C(O)Cc1ncccn1 406.4, F-H in F 570.3
Formed: C-F in O=C(O)CF 435.2, C-H in c1cncnc1 455.4
ΔH = 976.7 - 890.6 = 86.1 kJ/mol